Calculated positions (nm) and forces (kJ/mol/nm, ±9), a distorted molecule. Atoms in the order of the SMILES, hydrogens last

O[C@@H](C[C@@H]1CO1)[C@H](O)OC(F)(F)F:

Energy above the relaxed shape: 135.0 kJ/mol

atom x y z Fx Fy Fz
O1 -0.0208 0.1863 -0.0037 324 351 1440
C2 0.0584 0.0712 -0.0315 -1917 77 -660
C3 0.0340 -0.0256 0.0751 4232 -4176 1040
C4 0.1080 0.0092 0.2024 -1259 774 303
C5 0.0350 0.0070 0.3293 2328 -1137 2511
O6 0.0501 0.1285 0.2666 170 1055 -565
C7 0.0134 0.0210 -0.1691 -1700 1166 2295
O8 0.0113 0.1259 -0.2533 2126 -4432 -3980
O9 -0.1227 -0.0371 -0.1463 1149 -423 -1910
C10 -0.1507 -0.1430 -0.2325 2880 2310 382
F11 -0.1278 -0.1156 -0.3649 -1123 167 1161
F12 -0.2703 -0.1759 -0.2045 -1631 -977 -596
F13 -0.0647 -0.2422 -0.2101 -166 -825 402
H14 -0.0230 0.1941 0.0964 26 65 -1653
H15 0.1620 0.0937 -0.0408 944 397 23
H16 0.0919 -0.1323 0.0506 -1473 2255 53
H17 -0.0647 -0.0542 0.0966 -1361 114 -53
H18 0.2155 0.0108 0.2076 174 -94 -279
H19 0.0962 -0.0053 0.4284 -1124 245 -1846
H20 -0.0608 -0.0362 0.3344 -1109 -291 -70
H21 0.0797 -0.0524 -0.2009 840 -1373 -901
H22 -0.0219 0.1953 -0.2119 -2328 4752 2907